## Calculated geometry (isolated molecules, Å, at the energy minimum)

20
C9H8O3
O 0.740 1.932 0.090
H -0.007 -1.805 -2.384
C 0.398 0.003 -1.309
C -0.781 -1.886 -0.386
H -0.781 0.847 4.347
C -0.397 0.083 0.994
C -0.918 -1.193 0.816
O 1.549 1.787 -2.384
H -0.722 -0.829 3.579
O 1.188 -0.090 -3.529
C -0.688 0.245 3.456
H -0.438 1.893 2.192
C -0.517 0.817 2.261
H 1.150 2.210 -0.752
C 0.258 0.693 -0.092
H -1.200 -2.875 -0.494
H 1.658 0.451 -4.175
C -0.122 -1.291 -1.443
H -1.459 -1.649 1.633
C 1.089 0.658 -2.422

Structure: C=Cc1cccc(C(=O)O)c1O